**Computed conformers (isolated molecules, atoms numbered as in the SMILES, hydrogens last, ±0.4 kJ/mol)**

O=C(NC1CCCC1)c1c(NOCCO)coc1O:

conformer: shape, relative energy (kJ/mol)
1: O1-C2-N3-C4 3°; C2-N3-C4-C5 -167°; O1-C2-C9-C10 176°; C9-C10-N11-O12 71°; C10-N11-O12-C13 -167°; hydrogen bond N3-H···O12 2.16 Å; hydrogen bond O19-H···O1 1.75 Å, 0.0
2: O1-C2-N3-C4 4°; C2-N3-C4-C5 -166°; O1-C2-C9-C10 175°; C9-C10-N11-O12 68°; C10-N11-O12-C13 -164°; hydrogen bond N3-H···O12 2.07 Å; hydrogen bond O19-H···O1 1.74 Å, 5.1
3: O1-C2-N3-C4 4°; C2-N3-C4-C5 96°; O1-C2-C9-C10 -176°; C9-C10-N11-O12 78°; C10-N11-O12-C13 -156°; hydrogen bond O19-H···O1 1.80 Å, 10.4
4: O1-C2-N3-C4 2°; C2-N3-C4-C5 155°; O1-C2-C9-C10 175°; C9-C10-N11-O12 63°; C10-N11-O12-C13 -170°; hydrogen bond N3-H···O12 1.97 Å; hydrogen bond O19-H···O1 1.72 Å, 13.6
5: O1-C2-N3-C4 2°; C2-N3-C4-C5 77°; O1-C2-C9-C10 5°; C9-C10-N11-O12 -156°; C10-N11-O12-C13 -108°; hydrogen bond N11-H···O1 2.16 Å, 22.5

CNC(=O)OCCl:

1: C1-N2-C3-O4 174°; N2-C3-O5-C6 175°; C3-O5-C6-Cl7 -87°, 0.0
2: C1-N2-C3-O4 7°; N2-C3-O5-C6 -179°; C3-O5-C6-Cl7 -180°, 2.6

C=C[C@H]1CO[C@H](S)C1:

1: C1-C2-C3-C4 122°; O5-C6-S7-H16 59°, 0.0
2: C1-C2-C3-C4 -125°; O5-C6-S7-H16 60°, 5.4
3: C1-C2-C3-C4 121°; O5-C6-S7-H16 -74°, 6.0
4: C1-C2-C3-C4 9°; O5-C6-S7-H16 58°, 6.8
5: C1-C2-C3-C4 121°; O5-C6-S7-H16 176°, 7.2

C=C[C@H]1CO[C@@H](S)C1:

1: C1-C2-C3-C4 120°; O5-C6-S7-H16 -63°, 0.0
2: C1-C2-C3-C4 -125°; O5-C6-S7-H16 -64°, 5.1
3: C1-C2-C3-C4 122°; O5-C6-S7-H16 73°, 7.5
4: C1-C2-C3-C4 127°; O5-C6-S7-H16 -62°, 9.5
5: C1-C2-C3-C4 120°; O5-C6-S7-H16 162°, 10.5

N#C[C@H](O)CC(=O)O:

1: C2-C3-O4-H10 -68°; C2-C3-C5-C6 66°; C3-C5-C6-O7 20°; C5-C6-O8-H13 -178°; hydrogen bond O4-H···O7 2.02 Å, 0.0
2: C2-C3-O4-H10 175°; C2-C3-C5-C6 -177°; C3-C5-C6-O7 -8°; C5-C6-O8-H13 179°; hydrogen bond O4-H···O7 2.10 Å, 2.1
3: C2-C3-O4-H10 72°; C2-C3-C5-C6 -166°; C3-C5-C6-O7 27°; C5-C6-O8-H13 -178°, 8.4
4: C2-C3-O4-H10 -67°; C2-C3-C5-C6 56°; C3-C5-C6-O7 -147°; C5-C6-O8-H13 -179°, 9.9
5: C2-C3-O4-H10 58°; C2-C3-C5-C6 -69°; C3-C5-C6-O7 -15°; C5-C6-O8-H13 179°, 10.3

Cc1c(F)cc(N)cc1C(=O)N(C(=O)CNO)c1nn[nH]n1:

1: C5-C6-N7-H27 -157°; C8-C9-C10-O11 130°; C9-C10-N12-C13 168°; C10-N12-C13-O14 160°; N12-C13-C15-N16 -154°, 0.0
2: C5-C6-N7-H27 -27°; C8-C9-C10-O11 124°; C9-C10-N12-C13 163°; C10-N12-C13-O14 156°; N12-C13-C15-N16 -42°; hydrogen bond N16-H···O11 2.20 Å, 3.3
3: C5-C6-N7-H27 27°; C8-C9-C10-O11 133°; C9-C10-N12-C13 164°; C10-N12-C13-O14 151°; N12-C13-C15-N16 -43°, 8.1
4: C5-C6-N7-H27 -160°; C8-C9-C10-O11 -131°; C9-C10-N12-C13 -161°; C10-N12-C13-O14 -157°; N12-C13-C15-N16 37°; hydrogen bond O17-H···O11 2.20 Å, 9.7
5: C5-C6-N7-H27 -27°; C8-C9-C10-O11 -139°; C9-C10-N12-C13 -153°; C10-N12-C13-O14 57°; N12-C13-C15-N16 49°; hydrogen bond O17-H···O11 2.13 Å, 21.9